**Heats of reaction (calculated, gas phase, 298.15 K, ±2 kJ/mol)**

| reaction | reaction enthalpy (kJ/mol) | Gibbs energy of reaction (kJ/mol) |
| --- | --- | --- |
| CC(C)(CCN)C(N)=O + methane, C -> CC(C)(C)C(N)=O + ethylamine, CCN | 14.2 | -4.1 |
| CC(C)(CCO)C(=O)O -> CC(C)(CC=O)C(=O)O + hydrogen, [H][H] | 72.8 | 34.5 |
| CC(C)(CCO)C(N)=O -> C=CC(C)(C)C(N)=O + water, O | 40.4 | -10.0 |
| CC(C)(CCO)C1CC1 -> C=CC(C)(C)C1CC1 + water, O | 33.2 | -15.8 |